Bonds broken and formed (calculated, isolated molecules, 298.15 K, bond dissociation enthalpies in kcal/mol, from a machine-learned potential, ±0.5 kcal/mol)

NCc1ccco1 + ClCl → NC(Cl)c1ccco1 + Cl: ΔH -32.7 kcal/mol
  broken: C-H in NCc1ccco1 79.3, Cl-Cl in ClCl 57.8
  formed: C-Cl in NC(Cl)c1ccco1 66.8, H-Cl in Cl 103.0